## Acidities of CN(C)CC=CN (calculated, isolated molecules, 298.15 K, machine-learned potential, ±0.4 kcal/mol)

{"ion_formed": "CN(C)CC=C[NH-]", "atom": "N", "deprotonation_enthalpy_kcal_per_mol": 373.1}